# Deprotonation enthalpies of N#CC1CCN(C#N)CC1, calculated (gas phase, 298.15 K, machine-learned potential, ±2 kJ/mol)

ion formed	atom	deprotonation enthalpy (kJ/mol)
N#C[C-]1CCN(C#N)CC1	C	1513